## Conformers (calculated, isolated molecules, atoms numbered as in the SMILES, hydrogens last, from a machine-learned potential, ±0.004 eV)

### COC[C@H]1[C@H]2C=CC=C[C@H]21

conformer	shape	relative energy (eV)
1	C1-O2-C3-C4 178°; O2-C3-C4-C5 -156°	0.000
2	C1-O2-C3-C4 72°; O2-C3-C4-C5 -173°	0.025
3	C1-O2-C3-C4 66°; O2-C3-C4-C5 69°	0.054

### COC[C@@H]1[C@H]2C=CC=C[C@H]21

conformer	shape	relative energy (eV)
1	C1-O2-C3-C4 -179°; O2-C3-C4-C5 -80°	0.000
2	C1-O2-C3-C4 -179°; O2-C3-C4-C5 37°	0.005
3	C1-O2-C3-C4 66°; O2-C3-C4-C5 -93°	0.013
4	C1-O2-C3-C4 108°; O2-C3-C4-C5 41°	0.091